Reaction thermochemistry, calculated (gas phase, 298.15 K, machine-learned potential, ±3 kJ/mol)

| reaction | reaction enthalpy (kJ/mol) | ΔG (kJ/mol) |
| --- | --- | --- |
| CCc1cc(O)c(C)cc1C(C)C + nitric acid, O[N+](=O)[O-] → CCc1cc(O)c(C)c([N+](=O)[O-])c1C(C)C + water, O | -105 | -98 |
| CCc1cc(O)c(C)cc1C(C)C + methane, C → ethane, CC + Cc1cc(C(C)C)c(C)cc1O | 11 | 6 |
| CCc1cc(O)c(C)cc1C(C)C + chlorine, ClCl → Cc1cc(C(C)C)c(CCCl)cc1O + hydrogen chloride, Cl | -122 | -120 |
| CCc1cc(O)c(C)cc1C(C)C + nitric acid, O[N+](=O)[O-] → CCc1c(C(C)C)cc(C)c(O)c1[N+](=O)[O-] + water, O | -127 | -116 |
| CCC=CC=NCl + water, O → CCCC(O)C=NCl | -21 | 23 |
| CCC=CC=NCl + hydrogen bromide, Br → CCC(Br)CC=NCl | -57 | -12 |
| CCC=CC=NCl + chlorine, ClCl → ClCCC=CC=NCl + hydrogen chloride, Cl | -117 | -116 |
| CCC=CC=NCl + hydrogen, [H][H] → CCC=CCNCl | -58 | -24 |
| C1=CC(c2ccncc2)C=CC1 + chlorine, ClCl → Clc1cnccc1C1C=CCC=C1 + hydrogen chloride, Cl | -119 | -116 |
| C1=CC(c2ccncc2)C=CC1 + chlorine, ClCl → ClC1C=CC(c2ccncc2)C=C1 + hydrogen chloride, Cl | -126 | -123 |
| C1=CC(c2ccncc2)C=CC1 + chlorine, ClCl → Clc1cc(C2C=CCC=C2)ccn1 + hydrogen chloride, Cl | -130 | -127 |
| C1=CC(c2ccncc2)C=CC1 + bromine, BrBr → BrC1CC=CC(c2ccncc2)C1Br | -116 | -64 |
| CC=C=CCCl + water, O → CC=C=CCO + hydrogen chloride, Cl | 24 | 26 |
| CC=C=CCCl + bromine, BrBr → CC(Br)C(Br)=CCCl | -162 | -111 |
| CC=C=CCCl + water, O → CC=C(O)CCCl | -111 | -64 |
| CC=C=CCCl + chlorine, ClCl → ClCC=C=CCCl + hydrogen chloride, Cl | -112 | -110 |
| O=CCN=CCC(F)(F)F + methylamine, CN → CN=CCN=CCC(F)(F)F + water, O | -25 | -17 |
| O=CCN=CCC(F)(F)F + hydrogen, [H][H] → OCCN=CCC(F)(F)F | -85 | -45 |
| O=CCN=CCC(F)(F)F + hydroxylamine, NO → ON=CCN=CCC(F)(F)F + water, O | -57 | -49 |
| O=CCN=CCC(F)(F)F + chlorine, ClCl → O=CC(Cl)N=CCC(F)(F)F + hydrogen chloride, Cl | -115 | -111 |
| C=CN=CC=CCN + bromine, BrBr → C=CN=CC(Br)C(Br)CN | -103 | -54 |
| C=CN=CC=CCN + bromine, BrBr → NCC=CC=NC(Br)CBr | -109 | -61 |
| C=CN=CC=CCN + water, O → C=CN=CC(O)CCN | -34 | 15 |
| C=CN=CC=CCN + hydrogen bromide, Br → C=CN=CC(Br)CCN | -55 | -10 |